## Computed reaction enthalpies from bond strengths (isolated molecules, 298.15 K, bond dissociation enthalpies in kcal/mol, machine-learned potential, ±0.6 kcal/mol)

CS(=O)C(=O)CC(=O)[Si](C)(C)C + Cl -> C[Si](C)(C)C(=O)Cl + CC(=O)S(C)=O: ΔH -2.8 kcal/mol
  broken: C-C in CS(=O)C(=O)CC(=O)[Si](C)(C)C 71.3, Cl-H in Cl 103.0
  formed: C-Cl in C[Si](C)(C)C(=O)Cl 81.4, C-H in CC(=O)S(C)=O 95.7

C[Si](C)(C)C(=O)CC(=O)Br + [H][H] -> Br + C[Si](C)(C)C(=O)CC=O: ΔH -3.6 kcal/mol
  broken: Br-C in C[Si](C)(C)C(=O)CC(=O)Br 68.3, H-H in [H][H] 104.1
  formed: Br-H in Br 87.2, C-H in C[Si](C)(C)C(=O)CC=O 88.8

C[Si](C)(C)C(=O)CC(=O)c1ccc(N)cc1 + [H][H] -> CC(=O)c1ccc(N)cc1 + C[Si](C)(C)C=O: ΔH -0.4 kcal/mol
  broken: C-C in C[Si](C)(C)C(=O)CC(=O)c1ccc(N)cc1 70.7, H-H in [H][H] 104.1
  formed: C-H in CC(=O)c1ccc(N)cc1 96.8, C-H in C[Si](C)(C)C=O 78.4

Cc1ccc(C(=O)CC(=O)O)cc1 + N -> Cc1ccc(C(=O)CN)cc1 + O=CO: ΔH 14.0 kcal/mol
  broken: C-C in Cc1ccc(C(=O)CC(=O)O)cc1 86.0, N-H in N 107.2
  formed: C-N in Cc1ccc(C(=O)CN)cc1 80.8, C-H in O=CO 98.4